**Calculated enthalpies of homolysis (isolated molecules, 298.15 K, some bonds left out, from a machine-learned potential, ±0.02 eV)**

CSC(N)C(=O)NCBr:

bond: radicals formed; enthalpy of homolysis (eV)
C-S: C[S] + N[CH]C(=O)NCBr; 2.662
C-Br: [CH2]NC(=O)C(N)SC + [Br]; 2.835
C-N: CS[CH]C(=O)NCBr + [NH2]; 3.328
C-S: [CH3] + NC([S])C(=O)NCBr; 3.329
C-H: CS[C](N)C(=O)NCBr + [H]; 3.416
C-C: CS[CH]N + O=[C]NCBr; 3.545
C-H: [CH2]SC(N)C(=O)NCBr + [H]; 4.146
C-H: CSC(N)C(=O)N[CH]Br + [H]; 4.186
C-N: CSC(N)C([NH])=O + [CH2]Br; 4.212
C-N: CSC(N)[C]=O + [NH]CBr; 4.320
N-H: CSC([NH])C(=O)NCBr + [H]; 4.411
N-H: CSC(N)C(=O)[N]CBr + [H]; 4.740

COc1cc(C(=O)O)nc(CN)n1:

C-N: [CH2]c1nc(OC)cc(C(=O)O)n1 + [NH2]; 3.298
C-H: COc1cc(C(=O)O)nc([CH]N)n1 + [H]; 3.412
C-O: [CH3] + NCc1nc([O])cc(C(=O)O)n1; 3.559
C-C: COc1cc(C(=O)O)n[c]n1 + [CH2]N; 4.146
C-H: [CH2]Oc1cc(C(=O)O)nc(CN)n1 + [H]; 4.310
N-H: COc1cc(C(=O)O)nc(C[NH])n1 + [H]; 4.358
C-C: COc1c[c]nc(CN)n1 + O=[C]O; 4.390
C-O: C[O] + NCc1n[c]cc(C(=O)O)n1; 4.647
O-H: COc1cc(C([O])=O)nc(CN)n1 + [H]; 4.873
C-O: COc1cc([C]=O)nc(CN)n1 + [OH]; 4.903
C-H: COc1[c]c(C(=O)O)nc(CN)n1 + [H]; 5.145

CCc1csc(NC(C)=O)n1:

C-C: [CH3] + [CH2]c1csc(NC(C)=O)n1; 3.388
C-N: CCc1csc([NH])n1 + C[C]=O; 3.482
C-H: C[CH]c1csc(NC(C)=O)n1 + [H]; 3.805
C-C: CCc1csc(N[C]=O)n1 + [CH3]; 3.921
N-H: CCc1csc([N]C(C)=O)n1 + [H]; 4.085
C-H: [CH2]C(=O)Nc1nc(CC)cs1 + [H]; 4.238
C-H: [CH2]Cc1csc(NC(C)=O)n1 + [H]; 4.422
C-C: [CH2]C + CC(=O)Nc1n[c]cs1; 4.597
C-N: CCc1cs[c]n1 + CC([NH])=O; 4.867
C-H: CCc1[c]sc(NC(C)=O)n1 + [H]; 5.132

CC(=O)NC1CC(CO)CCC1=O:

C-H: CC(=O)N[C]1CC(CO)CCC1=O + [H]; 3.532
C-C: CC(=O)NC1C[CH]CCC1=O + [CH2]O; 3.750
C-C: [CH3] + O=[C]NC1CC(CO)CCC1=O; 3.862
C-N: CC([NH])=O + O=C1[CH]CC(CO)CC1; 3.939
C-H: CC(=O)NC1CC(CO)C[CH]C1=O + [H]; 4.001
C-H: CC(=O)NC1CC([CH]O)CCC1=O + [H]; 4.051
C-O: [CH2]C1CCC(=O)C(NC(C)=O)C1 + [OH]; 4.103
C-H: CC(=O)NC1CC(CO)[CH]CC1=O + [H]; 4.273
C-H: CC(=O)NC1C[C](CO)CCC1=O + [H]; 4.280
C-N: C[C]=O + [NH]C1CC(CO)CCC1=O; 4.282
C-H: [CH2]C(=O)NC1CC(CO)CCC1=O + [H]; 4.285
C-H: CC(=O)NC1[CH]C(CO)CCC1=O + [H]; 4.350
O-H: CC(=O)NC1CC(C[O])CCC1=O + [H]; 4.548
N-H: CC(=O)[N]C1CC(CO)CCC1=O + [H]; 4.745

OC(Oc1ccccc1)c1ccccc1:

C-O: O[CH]c1ccccc1 + [O]c1ccccc1; 2.537
C-H: O[C](Oc1ccccc1)c1ccccc1 + [H]; 3.754
C-O: [OH] + [CH](Oc1ccccc1)c1ccccc1; 3.771
C-C: O[CH]Oc1ccccc1 + [c]1ccccc1; 4.384
C-O: [O]C(O)c1ccccc1 + [c]1ccccc1; 4.404
O-H: [O]C(Oc1ccccc1)c1ccccc1 + [H]; 4.651
C-H: OC(Oc1c[c]ccc1)c1ccccc1 + [H]; 4.877
C-H: OC(Oc1ccccc1)c1c[c]ccc1 + [H]; 4.884
C-H: OC(Oc1ccccc1)c1cc[c]cc1 + [H]; 4.895
C-H: OC(Oc1[c]cccc1)c1ccccc1 + [H]; 4.907
C-H: OC(Oc1ccccc1)c1[c]cccc1 + [H]; 4.910
C-H: OC(Oc1cc[c]cc1)c1ccccc1 + [H]; 4.924

CCOP(=O)(O)OP(=O)(O)O:

C-C: [CH3] + [CH2]OP(=O)(O)OP(=O)(O)O; 4.142
C-O: [CH2]C + [O]P(=O)(O)OP(=O)(O)O; 4.285
C-H: C[CH]OP(=O)(O)OP(=O)(O)O + [H]; 4.294
C-H: [CH2]COP(=O)(O)OP(=O)(O)O + [H]; 4.553
O-H: CCOP(=O)(O)OP([O])(=O)O + [H]; 5.108
O-P: CC[O] + O=[P](O)OP(=O)(O)O; 5.122
O-H: CCOP([O])(=O)OP(=O)(O)O + [H]; 5.288
O-P: CCOP([O])(=O)O + O=[P](O)O; 5.361
O-P: CCO[P](=O)O + [O]P(=O)(O)O; 5.394
O-P: CCOP(=O)(O)O[P](=O)O + [OH]; 5.517
O-P: CCO[P](=O)OP(=O)(O)O + [OH]; 5.598

CCCNC(=O)C(N)C(C)=O:

C-H: CCCNC(=O)[C](N)C(C)=O + [H]; 3.180
C-C: CCCNC(=O)[CH]N + C[C]=O; 3.193
C-N: CCCNC(=O)[CH]C(C)=O + [NH2]; 3.462
C-C: [CH2]C + [CH2]NC(=O)C(N)C(C)=O; 3.569
C-C: CCCNC(=O)C(N)[C]=O + [CH3]; 3.850
C-C: [CH3] + [CH2]CNC(=O)C(N)C(C)=O; 3.923
C-H: CC[CH]NC(=O)C(N)C(C)=O + [H]; 4.029
C-H: [CH2]C(=O)C(N)C(=O)NCCC + [H]; 4.149
C-N: [CH2]CC + CC(=O)C(N)C([NH])=O; 4.317
C-H: C[CH]CNC(=O)C(N)C(C)=O + [H]; 4.345
C-H: [CH2]CCNC(=O)C(N)C(C)=O + [H]; 4.401
N-H: CCCNC(=O)C([NH])C(C)=O + [H]; 4.427
C-N: CCC[NH] + CC(=O)C(N)[C]=O; 4.440
N-H: CCC[N]C(=O)C(N)C(C)=O + [H]; 4.802

C#CC#CCC1CCC1:

C-C: C#CC#C[CH2] + [CH]1CCC1; 3.358
C-H: C#CC#C[CH]C1CCC1 + [H]; 3.719
C-H: C#CC#CC[C]1CCC1 + [H]; 4.315
C-H: C#CC#CCC1C[CH]C1 + [H]; 4.346
C-H: C#CC#CCC1[CH]CC1 + [H]; 4.360
C-C: [C]#CC#C + [CH2]C1CCC1; 5.406
C-H: [C]#CC#CCC1CCC1 + [H]; 5.651
C-C: [C]#C + [C]#CCC1CCC1; 7.047